Geometry and vibrations (computed, isolated molecules, Å, at the energy minimum):

**CC(C)c1cccc(Cl)n1, C8H10ClN**

20
CC(C)c1cccc(Cl)n1
H -0.39 1.36 1.94
C 0.31 0.66 1.50
H -2.31 -1.28 0.16
H 1.70 0.72 3.14
C -2.03 -0.81 -0.77
C -0.82 1.12 -1.85
C 1.48 0.31 2.17
H 3.27 -0.90 2.04
H -0.24 2.02 -1.69
H -1.78 1.15 0.07
Cl 3.05 -2.21 -0.46
C 0.05 0.11 0.25
C 2.35 -0.59 1.57
H -1.46 -1.52 -1.36
H -2.94 -0.56 -1.32
N 0.89 -0.76 -0.33
H -0.23 0.43 -2.45
C -1.19 0.45 -0.53
C 1.99 -1.08 0.32
H -1.72 1.38 -2.41

Frequencies (harmonic, cm-1): 39, 117, 152, 179, 230, 261, 303, 319, 345, 424, 452, 471, 596, 645, 681, 756, 814, 836, 909, 924, 936, 979, 1004, 1005, 1089, 1111, 1138, 1161, 1183, 1191, 1250, 1272, 1347, 1382, 1399, 1415, 1453, 1473, 1492, 1500, 1508, 1523, 1610, 1632, 3036, 3038, 3043, 3113, 3116, 3123, 3127, 3192, 3207, 3230
Zero-point energy: 429.0 kJ/mol
Entropy at 298.15 K (vibrations below 60 cm^-1 counted as 60): 405.0 J/(mol K)
Rotational constants (GHz): 1.775, 0.784, 0.615

**N[C@H](C[N+](=O)[O-])c1ccc(F)cc1, C8H9FN2O2**

22
N[C@H](C[N+](=O)[O-])c1ccc(F)cc1
C -0.22 0.63 -1.58
H -3.15 1.82 0.63
C -1.46 0.49 0.47
H -0.75 -2.51 0.49
C 0.57 -0.99 0.17
N 2.82 -1.21 1.18
O 3.79 -1.08 0.45
F -2.95 2.98 -1.66
H 0.57 -2.58 1.46
C -2.33 1.48 0.03
C 1.67 -0.28 0.97
N -0.10 -1.95 1.03
H -1.61 0.03 1.44
H 1.05 -1.44 -0.70
H 1.30 0.01 1.95
H 2.06 0.57 0.42
C -1.08 1.63 -2.04
H 0.60 0.30 -2.21
C -2.11 2.03 -1.22
O 2.70 -2.06 2.05
H -0.95 2.08 -3.02
C -0.40 0.06 -0.33

Frequencies (harmonic, cm-1): 17, 35, 66, 83, 190, 207, 220, 273, 348, 404, 410, 424, 447, 503, 538, 564, 642, 662, 710, 738, 812, 835, 854, 860, 877, 941, 948, 964, 991, 1034, 1048, 1109, 1129, 1174, 1204, 1220, 1265, 1271, 1319, 1320, 1337, 1383, 1399, 1418, 1453, 1470, 1551, 1599, 1644, 1657, 1665, 2979, 3106, 3176, 3189, 3204, 3217, 3218, 3506, 3596
Zero-point energy: 445.2 kJ/mol
Entropy at 298.15 K (vibrations below 60 cm^-1 counted as 60): 450.3 J/(mol K)
Rotational constants (GHz): 2.247, 0.351, 0.324